Binding of pairs of molecules (computed, isolated molecules, best geometry found, against the relaxed molecules far apart, machine-learned potential, ±0.004 eV)

{"pair": "C=C[Si](C)(C)C with O", "binding_energy_ev": 0.168, "closest_contact": "C···H 2.47 Å"}
{"pair": "CSSCC#N with c1cnc[nH]1", "binding_energy_ev": 0.308, "closest_contact": "H···N 2.45 Å"}
{"pair": "NC/C=N/N with N#Cc1ccccc1", "binding_energy_ev": 0.270, "closest_contact": "N···H 2.43 Å"}
{"pair": "N[C@@H]1CN1 with ClC(Cl)Cl", "binding_energy_ev": 0.324, "closest_contact": "N···H 2.11 Å"}
{"pair": "C[NH3+] with C1=CCC=C1", "binding_energy_ev": 0.696, "closest_contact": "H···C 2.16 Å"}
{"pair": "COCOCS with CN", "binding_energy_ev": 0.107, "closest_contact": "O···H 2.22 Å"}
{"pair": "O=C1OC[C@@H]1Cl with C=O", "binding_energy_ev": 0.289, "closest_contact": "O···H 2.51 Å"}
{"pair": "O=CC#[N+][O-] with CNC", "binding_energy_ev": 0.297, "closest_contact": "O···H 2.63 Å"}

21
C=C[Si](C)(C)C and O, binding energy 0.168 eV
C -0.7912 -1.2684 1.8015
C -0.6876 -0.0176 1.3306
Si 0.4965 0.5184 -0.0181
C 1.3221 -0.9901 -0.7379
C 1.7638 1.6623 0.7434
C -0.4585 1.4332 -1.3332
H -0.1910 -2.0758 1.3980
H -1.4686 -1.5300 2.6057
H -1.3233 0.7340 1.7952
H 0.5855 -1.6586 -1.1851
H 1.8817 -1.5451 0.0162
H 2.0245 -0.6960 -1.5193
H 1.2866 2.5403 1.1811
H 2.4706 2.0112 -0.0114
H 2.3296 1.1616 1.5296
H 0.2133 1.8093 -2.1066
H -1.1906 0.7776 -1.8048
H -0.9878 2.2886 -0.9101
O -2.2059 -1.6362 -1.2366
H -2.0395 -1.3955 -0.3203
H -3.0302 -2.1234 -1.2179

20
CSSCC#N and c1cnc[nH]1, binding energy 0.308 eV
C 0.4233 -2.3183 1.9451
S 1.4257 -2.9251 0.5661
S 0.3575 -2.3655 -1.0609
C 1.0544 -0.7033 -1.3879
C 0.3358 -0.1182 -2.5125
N -0.2774 0.3370 -3.3813
H -0.5255 -2.8462 1.9735
H 0.2612 -1.2456 1.8776
H 0.9953 -2.5501 2.8429
H 2.1112 -0.7951 -1.6264
H 0.9243 -0.0699 -0.5108
C -0.3485 2.5648 -0.2012
C 0.0166 2.0673 1.0194
N -0.7061 0.9317 1.3123
C -1.5000 0.7546 0.2794
N -1.3280 1.7194 -0.6575
H -0.0183 3.4159 -0.7664
H 0.7462 2.4608 1.7042
H -2.2000 -0.0532 0.1546
H -1.7475 1.7391 -1.5704

25
NC/C=N/N and N#Cc1ccccc1, binding energy 0.270 eV
N 1.8060 -2.3956 -2.2847
C 2.2167 -1.2931 -1.4356
C 1.4618 -0.0030 -1.5987
N 0.4935 0.0883 -2.4206
N -0.2091 1.2878 -2.4313
H 1.8951 -2.1136 -3.2530
H 0.8144 -2.5542 -2.1558
H 2.1363 -1.6043 -0.3909
H 3.2782 -1.0961 -1.6015
H 1.7681 0.8467 -0.9824
H -0.5580 1.4476 -3.3628
H 0.3385 2.0809 -2.1104
N 0.7167 3.0975 0.3008
C 0.0990 2.2605 0.8108
C -0.6505 1.1968 1.4149
C -0.6094 1.0168 2.7992
C -1.3280 -0.0231 3.3715
C -2.0794 -0.8760 2.5682
C -2.1151 -0.6919 1.1896
C -1.4021 0.3447 0.6020
H -0.0212 1.6859 3.4100
H -1.3017 -0.1674 4.4416
H -2.6377 -1.6846 3.0179
H -2.6990 -1.3560 0.5692
H -1.4131 0.5054 -0.4679